# Bonds broken and formed, computed (gas phase, 298.15 K, bond dissociation enthalpies in kcal/mol, from a machine-learned potential, ±0.5 kcal/mol)

CC(=O)OC=S + chlorine (ClCl) → hydrogen chloride (Cl) + O=C(CCl)OC=S; broken H-C in CC(=O)OC=S 98.2, Cl-Cl in chlorine (ClCl) 57.8; formed H-Cl in hydrogen chloride (Cl) 103.0, C-Cl in O=C(CCl)OC=S 74.9; ΔH 156.0 - 177.9 = -21.9 kcal/mol